# Calculated interaction energies of C=CCC1=CC1 and c1ccsc1, C···S (isolated molecules, molecules kept rigid in the shapes that they have in contact, zero with the same shapes far apart, machine-learned potential, ±0.1 kcal/mol)

distance (Å),interaction energy (kcal/mol)
3.27,-2.4
3.47,-3.4
3.67,-3.6
3.87,-3.4
4.07,-3.1
4.37,-2.6
4.67,-2.0
5.17,-1.3
5.67,-0.8
6.67,-0.3
7.67,-0.1
9.67,0.0